A molecule relaxed and distorted, calculated positions (Å). Atoms in the order of the SMILES, hydrogens last

## CC(=O)Cc1cccnc1-c1ccco1

Relaxed:
atom x y z
C1 -2.44 -1.95 1.12
C2 -1.87 -0.95 0.15
O3 -2.37 0.13 -0.03
C4 -0.63 -1.40 -0.60
C5 0.10 -0.28 -1.28
C6 0.07 -0.20 -2.67
C7 0.72 0.83 -3.33
C8 1.41 1.76 -2.56
N9 1.46 1.71 -1.23
C10 0.82 0.71 -0.60
C11 0.96 0.80 0.85
C12 1.61 1.71 1.63
C13 1.41 1.31 2.98
C14 0.66 0.19 2.94
O15 0.37 -0.15 1.65
H16 -1.77 -2.04 1.97
H17 -3.42 -1.62 1.46
H18 -2.51 -2.94 0.66
H19 0.01 -1.94 0.09
H20 -0.96 -2.12 -1.35
H21 -0.48 -0.94 -3.23
H22 0.70 0.91 -4.41
H23 1.94 2.58 -3.02
H24 2.16 2.55 1.25
H25 1.78 1.79 3.87
H26 0.25 -0.46 3.69

1.52 eV higher:
atom x y z
C1 -2.44 -1.95 1.12
C2 -1.87 -0.95 0.15
O3 -2.37 0.13 -0.03
C4 -0.63 -1.40 -0.60
C5 0.10 -0.28 -1.28
C6 0.07 -0.20 -2.67
C7 0.72 0.83 -3.33
C8 1.41 1.76 -2.56
N9 1.47 1.70 -0.97
C10 0.82 0.71 -0.60
C11 0.96 0.80 0.85
C12 1.61 1.71 1.63
C13 1.41 1.31 2.98
C14 0.66 0.19 2.94
O15 0.37 -0.15 1.65
H16 -1.77 -2.04 1.97
H17 -3.42 -1.62 1.46
H18 -2.51 -2.94 0.66
H19 0.01 -1.94 0.09
H20 -0.96 -2.12 -1.35
H21 -0.48 -0.94 -3.23
H22 0.70 0.91 -4.41
H23 1.94 2.58 -3.02
H24 2.16 2.55 1.25
H25 1.78 1.79 3.87
H26 0.25 -0.46 3.69